One bond to hydrogen stretched or pressed, calculated positions (Å) and forces (eV/Å, ±0.009). Atoms in the order of the SMILES, hydrogens last

molecule         bond    relaxed length (Å)  length (Å)  force on H, away from its neighbour (eV/Å)  energy above the relaxed shape (eV)
O=CC(=O)/C=C/CO  O8–H14  0.959               0.884       5.109                                       0.176

# O=CC(=O)/C=C/CO

14
positions, forces
O -1.485 -2.139 -1.818 0.002 0.001 -0.001
C -1.165 -1.116 -2.368 -0.011 -0.006 -0.001
C -0.448 0.025 -1.657 -0.002 -0.011 0.025
O -0.221 1.030 -2.301 0.008 0.019 -0.015
C -0.094 -0.178 -0.243 0.017 0.001 -0.007
C 0.552 0.778 0.431 -0.014 -0.025 0.008
C 0.960 0.682 1.864 0.116 -0.006 0.014
O 0.568 -0.509 2.506 5.017 0.140 -0.417
H -1.371 -0.912 -3.430 -0.001 -0.003 -0.005
H -0.353 -1.124 0.208 -0.007 -0.002 -0.001
H 0.803 1.698 -0.086 -0.003 0.002 0.004
H 0.591 1.566 2.396 -0.009 -0.022 0.007
H 2.049 0.717 1.925 -0.020 0.021 -0.008
H -0.314 -0.517 2.567 -5.093 -0.111 0.399